## Enthalpies of homolysis (calculated, gas phase, 298.15 K, from a machine-learned potential, ±1.9 kJ/mol)

### COc1cc(C)co1

bond: radicals formed, enthalpy of homolysis (kJ/mol)
C-O: methyl radical ([CH3]) + Cc1coc([O])c1, 188
C-O: methoxy radical (C[O]) + Cc1c[c]oc1, 455
C-C: COc1c[c]co1 + methyl radical ([CH3]), 461
C-H: [CH2]Oc1cc(C)co1 + hydrogen atom ([H]), 414
C-H: COc1[c]c(C)co1 + hydrogen atom ([H]), 505
C-H: [CH2]c1coc(OC)c1 + hydrogen atom ([H]), 376
C-H: COc1cc(C)[c]o1 + hydrogen atom ([H]), 505

### C=COC(C=C)OC

C-O: vinyl radical ([CH]=C) + C=CC([O])OC, 416
C-O: C=C[O] + C=C[CH]OC, 221
C-C: C=CO[CH]OC + vinyl radical ([CH]=C), 417
C-O: C=C[CH]OC=C + methoxy radical (C[O]), 313
C-O: C=COC([O])C=C + methyl radical ([CH3]), 354
C-H: [CH]=COC(C=C)OC + hydrogen atom ([H]), 478
C-H: C=[C]OC(C=C)OC + hydrogen atom ([H]), 460
C-H: C=CO[C](C=C)OC + hydrogen atom ([H]), 356
C-H: C=[C]C(OC)OC=C + hydrogen atom ([H]), 464
C-H: [CH]=CC(OC)OC=C + hydrogen atom ([H]), 468
C-H: [CH2]OC(C=C)OC=C + hydrogen atom ([H]), 408

### O=Cc1ccc(F)cn1

C-C: formyl radical ([CH]=O) + Fc1cc[c]nc1, 398
C-F: O=Cc1cc[c]cn1 + fluorine atom ([F]), 526
C-H: O=[C]c1ccc(F)cn1 + hydrogen atom ([H]), 391
C-H: O=Cc1[c]cc(F)cn1 + hydrogen atom ([H]), 482
C-H: O=Cc1c[c]c(F)cn1 + hydrogen atom ([H]), 481
C-H: O=Cc1ccc(F)[c]n1 + hydrogen atom ([H]), 456